**Conformers (calculated, isolated molecules, atoms numbered as in the SMILES, hydrogens last, ±0.004 eV)**

**O=C1[C@@H](CCl)CC[C@H]1Br**

conformer,shape,relative energy (eV)
1,C2-C3-C4-Cl5 -174°,0.000
2,C2-C3-C4-Cl5 67°,0.033
3,C2-C3-C4-Cl5 -177°,0.087
4,C2-C3-C4-Cl5 67°,0.091
5,C2-C3-C4-Cl5 -73°,0.132

**COC[C@@H]1CNC1=O**

conformer,shape,relative energy (eV)
1,C1-O2-C3-C4 173°; O2-C3-C4-C5 43°,0.000
2,C1-O2-C3-C4 180°; O2-C3-C4-C5 -73°,0.002
3,C1-O2-C3-C4 106°; O2-C3-C4-C5 47°,0.031
4,C1-O2-C3-C4 -76°; O2-C3-C4-C5 -71°,0.054
5,C1-O2-C3-C4 -75°; O2-C3-C4-C5 -172°,0.073

**O/C=C/OCB(O)O**

conformer,shape,relative energy (eV)
1,H9-O1-C2-C3 147°; C2-C3-O4-C5 3°; C3-O4-C5-B6 -77°; O4-C5-B6-O7 -17°; C5-B6-O7-H14 4°,0.000
2,H9-O1-C2-C3 144°; C2-C3-O4-C5 4°; C3-O4-C5-B6 -77°; O4-C5-B6-O7 -14°; C5-B6-O7-H14 4°,0.125
3,H9-O1-C2-C3 134°; C2-C3-O4-C5 -2°; C3-O4-C5-B6 -70°; O4-C5-B6-O7 -22°; C5-B6-O7-H14 -179°,0.180

**FC(F)BCc1ccc(C(F)(F)F)cc1**

conformer,shape,relative energy (eV)
1,F1-C2-B4-C5 3°; C2-B4-C5-C6 91°; B4-C5-C6-C7 85°; C8-C9-C10-F11 83°,0.000
2,F1-C2-B4-C5 2°; C2-B4-C5-C6 91°; B4-C5-C6-C7 85°; C8-C9-C10-F11 156°,0.000
3,F1-C2-B4-C5 -122°; C2-B4-C5-C6 93°; B4-C5-C6-C7 -90°; C8-C9-C10-F11 41°,0.010
4,F1-C2-B4-C5 2°; C2-B4-C5-C6 180°; B4-C5-C6-C7 88°; C8-C9-C10-F11 151°,0.074
5,F1-C2-B4-C5 123°; C2-B4-C5-C6 0°; B4-C5-C6-C7 88°; C8-C9-C10-F11 153°,0.097

**O=CN(CC1CC1)C[C@@H]1CO1**

conformer,shape,relative energy (eV)
1,O1-C2-N3-C4 176°; C2-N3-C4-C5 120°; N3-C4-C5-C6 161°; C2-N3-C8-C9 101°; N3-C8-C9-C10 148°,0.000
2,O1-C2-N3-C4 173°; C2-N3-C4-C5 -96°; N3-C4-C5-C6 151°; C2-N3-C8-C9 83°; N3-C8-C9-C10 155°,0.032
3,O1-C2-N3-C4 -178°; C2-N3-C4-C5 116°; N3-C4-C5-C6 -73°; C2-N3-C8-C9 122°; N3-C8-C9-C10 149°,0.039
4,O1-C2-N3-C4 179°; C2-N3-C4-C5 -114°; N3-C4-C5-C6 147°; C2-N3-C8-C9 82°; N3-C8-C9-C10 -96°,0.078
5,O1-C2-N3-C4 -177°; C2-N3-C4-C5 101°; N3-C4-C5-C6 -83°; C2-N3-C8-C9 87°; N3-C8-C9-C10 -97°,0.096

**C[C@@H]1CC[C@@](C(=O)c2cc(O)c3nscc3n2)([C@@H](C)C#CCN)C1**

conformer,shape,relative energy (eV)
1,C4-C5-C6-O7 5°; C5-C6-C8-C9 177°; C9-C10-O11-H34 -180°; C4-C5-C18-C19 -72°; C21-C22-N23-H42 59°,0.000
2,C4-C5-C6-O7 -101°; C5-C6-C8-C9 153°; C9-C10-O11-H34 180°; C4-C5-C18-C19 70°; C21-C22-N23-H42 -56°,0.010
3,C4-C5-C6-O7 144°; C5-C6-C8-C9 158°; C9-C10-O11-H34 180°; C4-C5-C18-C19 -60°; C21-C22-N23-H42 -58°,0.011
4,C4-C5-C6-O7 5°; C5-C6-C8-C9 175°; C9-C10-O11-H34 180°; C4-C5-C18-C19 -72°; C21-C22-N23-H42 -174°,0.051
5,C4-C5-C6-O7 -111°; C5-C6-C8-C9 155°; C9-C10-O11-H34 -180°; C4-C5-C18-C19 61°; C21-C22-N23-H42 -171°,0.054